Acidities, computed (gas phase, 298.15 K, machine-learned potential, ±3 kJ/mol)

CC(=O)c1cc(O)c2ccncc2c1C(N)=O:

| ion formed | atom | deprotonation enthalpy (kJ/mol) |
| --- | --- | --- |
| CC(=O)c1cc([O-])c2ccncc2c1C(N)=O | O | 1364.0 |
| CC(=O)c1cc(O)c2ccncc2c1C([NH-])=O | N | 1428.8 |
| [CH2-]C(=O)c1cc(O)c2ccncc2c1C(N)=O | C | 1437.2 |

CC(=O)c1cc(OC(N)=O)ccc1B(O)OC(F)F:

| ion formed | atom | deprotonation enthalpy (kJ/mol) |
| --- | --- | --- |
| CC(=O)c1cc(OC(N)=O)ccc1B([O-])OC(F)F | O | 1393.6 |
| CC(=O)c1cc(OC([NH-])=O)ccc1B(O)OC(F)F | N | 1431.7 |

CC(=O)c1cc(Sc2ccnnn2)c(N)c(CC#N)n1:

| ion formed | atom | deprotonation enthalpy (kJ/mol) |
| --- | --- | --- |
| CC(=O)c1cc(Sc2ccnnn2)c([NH-])c(CC#N)n1 | N | 1358.9 |
| CC(=O)c1cc(Sc2ccnnn2)c(N)c([CH-]C#N)n1 | C | 1375.3 |
| [CH2-]C(=O)c1cc(Sc2ccnnn2)c(N)c(CC#N)n1 | C | 1472.2 |

CC(=O)c1cc(Sc2nc(N)cc(C)c2F)cc(C)c1SC#N:

| ion formed | atom | deprotonation enthalpy (kJ/mol) |
| --- | --- | --- |
| [CH2-]C(=O)c1cc(Sc2nc(N)cc(C)c2F)cc(C)c1SC#N | C | 1433.0 |
| CC(=O)c1cc(Sc2nc([NH-])cc(C)c2F)cc(C)c1SC#N | N | 1441.4 |